Computed bond lengths and angles of C[C@@H](S)CN(C)C (gas phase, atoms numbered as in the SMILES, hydrogens last)

bond: length (Å)
- C1-C2: 1.520
- C2-S3: 1.820
- C2-C4: 1.521
- C4-N5: 1.453
- N5-C6: 1.452
- N5-C7: 1.452

angle: value (degrees)
- C1-C2-S3: 108.4
- C1-C2-C4: 110.4
- S3-C2-C4: 111.1
- C2-C4-N5: 114.1
- C4-N5-C6: 111.7
- C4-N5-C7: 110.1
- C6-N5-C7: 110.1